Geometry of Br[C@H](CC1CCC1)[C@H]1CO1, C8H13BrO (calculated, isolated molecules, Å, at the energy minimum)

23
Br[C@H](CC1CCC1)[C@H]1CO1 C8H13BrO
C -1.3533 -0.1189 0.7322
O -1.2632 -2.5004 1.4284
H 2.4516 2.7266 -0.8508
C 0.5412 0.8861 -0.5937
C 1.4648 1.3673 0.5503
C -2.0790 -1.3507 1.2003
H 1.7213 1.0140 -2.5271
C 1.7982 0.7346 -1.4786
H -2.8157 -1.1707 1.9748
H 2.1992 -0.2772 -1.4058
H -3.0711 -3.2015 0.5512
C 2.5330 1.6938 -0.5169
H 0.3046 -1.1664 -0.0407
H -0.8227 -0.6238 -1.2873
H -1.8151 -2.5601 -0.6252
H -0.0653 1.7200 -0.9510
C -2.2333 -2.5412 0.3722
H -0.8948 0.3700 1.5907
Br -2.7343 1.1478 0.1528
C -0.3262 -0.3308 -0.3600
H 3.5713 1.4776 -0.2783
H 1.1137 2.1763 1.1875
H 1.7750 0.5275 1.1749

Rotational constants (GHz): 1.133, 0.609, 0.441